Conformers, computed (gas phase, atoms numbered as in the SMILES, hydrogens last, machine-learned potential, ±0.4 kJ/mol)

C[C@@H]1[C@H]([N+](=O)[O-])O[C@@]2(NO)[C@@H](CN)CS[C@]12S(N)(=O)=O:

| conformer | shape | energy above the lowest (kJ/mol) |
| --- | --- | --- |
| 1 | C2-C3-N4-O5 -119°; O7-C8-N9-O10 70°; C8-N9-O10-H27 -95°; C8-C11-C12-N13 -72°; C11-C12-N13-H31 63°; hydrogen bond O10-H···O5 1.97 Å | 0.00 |
| 2 | C2-C3-N4-O5 -118°; O7-C8-N9-O10 70°; C8-N9-O10-H27 -95°; C8-C11-C12-N13 -177°; C11-C12-N13-H31 -168°; hydrogen bond O10-H···O5 1.96 Å | 0.39 |
| 3 | C2-C3-N4-O5 64°; O7-C8-N9-O10 69°; C8-N9-O10-H27 -96°; C8-C11-C12-N13 -22°; C11-C12-N13-H31 -167°; hydrogen bond O10-H···O6 1.94 Å; hydrogen bond N18-H···N13 2.00 Å | 2.87 |
| 4 | C2-C3-N4-O5 -118°; O7-C8-N9-O10 71°; C8-N9-O10-H27 -92°; C8-C11-C12-N13 -87°; C11-C12-N13-H31 170°; hydrogen bond O10-H···O5 1.99 Å | 9.50 |
| 5 | C2-C3-N4-O5 63°; O7-C8-N9-O10 71°; C8-N9-O10-H27 -96°; C8-C11-C12-N13 -174°; C11-C12-N13-H31 73°; hydrogen bond O10-H···O6 1.95 Å | 11.82 |

N#C/C=C\C(=O)Cc1ccncc1:

| conformer | shape | energy above the lowest (kJ/mol) |
| --- | --- | --- |
| 1 | C3-C4-C5-O6 163°; C4-C5-C7-C8 -73°; C5-C7-C8-C9 129° | 0.00 |
| 2 | C3-C4-C5-O6 174°; C4-C5-C7-C8 -174°; C5-C7-C8-C9 99° | 4.57 |
| 3 | C3-C4-C5-O6 -1°; C4-C5-C7-C8 65°; C5-C7-C8-C9 58° | 6.15 |

COC(CS)(OC)c1ccc(C#N)cc1:

| conformer | shape | energy above the lowest (kJ/mol) |
| --- | --- | --- |
| 1 | C1-O2-C3-C4 178°; O2-C3-C4-S5 -174°; C3-C4-S5-H21 -64°; O2-C3-O6-C7 63°; O2-C3-C8-C9 140° | 0.00 |
| 2 | C1-O2-C3-C4 58°; O2-C3-C4-S5 179°; C3-C4-S5-H21 64°; O2-C3-O6-C7 -53°; O2-C3-C8-C9 152° | 6.10 |
| 3 | C1-O2-C3-C4 62°; O2-C3-C4-S5 -79°; C3-C4-S5-H21 -59°; O2-C3-O6-C7 -53°; O2-C3-C8-C9 -21° | 11.27 |
| 4 | C1-O2-C3-C4 173°; O2-C3-C4-S5 64°; C3-C4-S5-H21 -180°; O2-C3-O6-C7 60°; O2-C3-C8-C9 153° | 15.13 |
| 5 | C1-O2-C3-C4 -59°; O2-C3-C4-S5 89°; C3-C4-S5-H21 -163°; O2-C3-O6-C7 54°; O2-C3-C8-C9 20° | 16.72 |

Cc1ccc(C=O)cc1N(C)C:

| conformer | shape | energy above the lowest (kJ/mol) |
| --- | --- | --- |
| 1 | C4-C5-C6-O7 179°; C8-C9-N10-C11 -111° | 0.00 |
| 2 | C4-C5-C6-O7 0°; C8-C9-N10-C11 19° | 1.99 |
| 3 | C4-C5-C6-O7 179°; C8-C9-N10-C11 89° | 19.98 |